## Conformers, calculated (isolated molecules, atoms numbered as in the SMILES, hydrogens last, from a machine-learned potential, ±0.4 kJ/mol)

### FCCO/C=C\C(F)(F)F

{"conformer": "1", "shape": "F1-C2-C3-O4 -71°; C2-C3-O4-C5 83°; C3-O4-C5-C6 -177°; C5-C6-C7-F8 122°", "energy_above_the_lowest_kj_per_mol": 0.00}
{"conformer": "2", "shape": "F1-C2-C3-O4 72°; C2-C3-O4-C5 -163°; C3-O4-C5-C6 -168°; C5-C6-C7-F8 -4°", "energy_above_the_lowest_kj_per_mol": 3.81}
{"conformer": "3", "shape": "F1-C2-C3-O4 -180°; C2-C3-O4-C5 82°; C3-O4-C5-C6 -167°; C5-C6-C7-F8 58°", "energy_above_the_lowest_kj_per_mol": 3.97}
{"conformer": "4", "shape": "F1-C2-C3-O4 179°; C2-C3-O4-C5 174°; C3-O4-C5-C6 175°; C5-C6-C7-F8 4°", "energy_above_the_lowest_kj_per_mol": 5.37}
{"conformer": "5", "shape": "F1-C2-C3-O4 -71°; C2-C3-O4-C5 176°; C3-O4-C5-C6 2°; C5-C6-C7-F8 58°", "energy_above_the_lowest_kj_per_mol": 6.85}

### FCCO/C=C/OC(F)(F)F

{"conformer": "1", "shape": "F1-C2-C3-O4 180°; C2-C3-O4-C5 180°; C3-O4-C5-C6 0°; C5-C6-O7-C8 -178°; C6-O7-C8-F9 60°", "energy_above_the_lowest_kj_per_mol": 0.00}
{"conformer": "2", "shape": "F1-C2-C3-O4 -76°; C2-C3-O4-C5 91°; C3-O4-C5-C6 -9°; C5-C6-O7-C8 124°; C6-O7-C8-F9 59°", "energy_above_the_lowest_kj_per_mol": 0.85}
{"conformer": "3", "shape": "F1-C2-C3-O4 72°; C2-C3-O4-C5 175°; C3-O4-C5-C6 154°; C5-C6-O7-C8 -123°; C6-O7-C8-F9 -177°", "energy_above_the_lowest_kj_per_mol": 2.90}
{"conformer": "4", "shape": "F1-C2-C3-O4 -72°; C2-C3-O4-C5 84°; C3-O4-C5-C6 162°; C5-C6-O7-C8 -175°; C6-O7-C8-F9 60°", "energy_above_the_lowest_kj_per_mol": 4.29}
{"conformer": "5", "shape": "F1-C2-C3-O4 -73°; C2-C3-O4-C5 178°; C3-O4-C5-C6 0°; C5-C6-O7-C8 -2°; C6-O7-C8-F9 61°", "energy_above_the_lowest_kj_per_mol": 5.69}

### FCCO/C=C\OC(F)(F)F

{"conformer": "1", "shape": "F1-C2-C3-O4 -72°; C2-C3-O4-C5 80°; C3-O4-C5-C6 -176°; C5-C6-O7-C8 164°; C6-O7-C8-F9 -180°", "energy_above_the_lowest_kj_per_mol": 0.00}
{"conformer": "2", "shape": "F1-C2-C3-O4 70°; C2-C3-O4-C5 -168°; C3-O4-C5-C6 -18°; C5-C6-O7-C8 131°; C6-O7-C8-F9 177°", "energy_above_the_lowest_kj_per_mol": 0.81}
{"conformer": "3", "shape": "F1-C2-C3-O4 179°; C2-C3-O4-C5 178°; C3-O4-C5-C6 168°; C5-C6-O7-C8 171°; C6-O7-C8-F9 179°", "energy_above_the_lowest_kj_per_mol": 4.28}

### FCCO/C=C/[SiH3]

{"conformer": "1", "shape": "F1-C2-C3-O4 72°; C2-C3-O4-C5 -179°; C3-O4-C5-C6 0°", "energy_above_the_lowest_kj_per_mol": 0.00}
{"conformer": "2", "shape": "F1-C2-C3-O4 69°; C2-C3-O4-C5 81°; C3-O4-C5-C6 1°", "energy_above_the_lowest_kj_per_mol": 5.05}
{"conformer": "3", "shape": "F1-C2-C3-O4 -71°; C2-C3-O4-C5 84°; C3-O4-C5-C6 -176°", "energy_above_the_lowest_kj_per_mol": 6.87}
{"conformer": "4", "shape": "F1-C2-C3-O4 75°; C2-C3-O4-C5 -94°; C3-O4-C5-C6 9°", "energy_above_the_lowest_kj_per_mol": 7.19}
{"conformer": "5", "shape": "F1-C2-C3-O4 71°; C2-C3-O4-C5 -170°; C3-O4-C5-C6 -174°", "energy_above_the_lowest_kj_per_mol": 9.17}

### FCCO/C=C\[SiH3]

{"conformer": "1", "shape": "F1-C2-C3-O4 -71°; C2-C3-O4-C5 85°; C3-O4-C5-C6 -173°", "energy_above_the_lowest_kj_per_mol": 0.00}
{"conformer": "2", "shape": "F1-C2-C3-O4 71°; C2-C3-O4-C5 -169°; C3-O4-C5-C6 -167°", "energy_above_the_lowest_kj_per_mol": 2.62}
{"conformer": "3", "shape": "F1-C2-C3-O4 70°; C2-C3-O4-C5 -179°; C3-O4-C5-C6 177°", "energy_above_the_lowest_kj_per_mol": 2.92}
{"conformer": "4", "shape": "F1-C2-C3-O4 179°; C2-C3-O4-C5 81°; C3-O4-C5-C6 -162°", "energy_above_the_lowest_kj_per_mol": 4.08}
{"conformer": "5", "shape": "F1-C2-C3-O4 67°; C2-C3-O4-C5 77°; C3-O4-C5-C6 -158°", "energy_above_the_lowest_kj_per_mol": 4.16}

### FCCO/C=C\c1cccs1

{"conformer": "1", "shape": "F1-C2-C3-O4 -72°; C2-C3-O4-C5 85°; C3-O4-C5-C6 -177°; C5-C6-C7-C8 2°", "energy_above_the_lowest_kj_per_mol": 0.00}
{"conformer": "2", "shape": "F1-C2-C3-O4 68°; C2-C3-O4-C5 178°; C3-O4-C5-C6 169°; C5-C6-C7-C8 -2°", "energy_above_the_lowest_kj_per_mol": 1.08}
{"conformer": "3", "shape": "F1-C2-C3-O4 71°; C2-C3-O4-C5 -174°; C3-O4-C5-C6 -177°; C5-C6-C7-C8 -2°", "energy_above_the_lowest_kj_per_mol": 1.12}
{"conformer": "4", "shape": "F1-C2-C3-O4 68°; C2-C3-O4-C5 80°; C3-O4-C5-C6 -164°; C5-C6-C7-C8 -1°", "energy_above_the_lowest_kj_per_mol": 2.44}
{"conformer": "5", "shape": "F1-C2-C3-O4 180°; C2-C3-O4-C5 -82°; C3-O4-C5-C6 167°; C5-C6-C7-C8 4°", "energy_above_the_lowest_kj_per_mol": 3.12}